Conformers (calculated, isolated molecules, atoms numbered as in the SMILES, hydrogens last, from a machine-learned potential, ±0.4 kJ/mol)

C1CNCC[C@@H]2CCNCC[C@@H]2C1

| conformer | shape | ΔE (kJ/mol) |
| --- | --- | --- |
| 1 | differs in other angles | 0.00 |
| 2 | differs in other angles | 5.53 |
| 3 | differs in other angles | 8.61 |
| 4 | differs in other angles | 13.23 |
| 5 | differs in other angles | 14.61 |

CC(=O)[C@@H]1CCN(C)C(=O)C1

| conformer | shape | ΔE (kJ/mol) |
| --- | --- | --- |
| 1 | C1-C2-C4-C5 -180° | 0.00 |
| 2 | C1-C2-C4-C5 163° | 0.48 |
| 3 | C1-C2-C4-C5 83° | 5.73 |
| 4 | C1-C2-C4-C5 -85° | 11.62 |
| 5 | C1-C2-C4-C5 80° | 17.81 |

COC[C@@H]1C[C@H]1/C=C/C(C)=O

| conformer | shape | ΔE (kJ/mol) |
| --- | --- | --- |
| 1 | C1-O2-C3-C4 -178°; O2-C3-C4-C5 -84°; C5-C6-C7-C8 -147°; C7-C8-C9-C10 -2° | 0.00 |
| 2 | C1-O2-C3-C4 67°; O2-C3-C4-C5 139°; C5-C6-C7-C8 -148°; C7-C8-C9-C10 0° | 2.98 |
| 3 | C1-O2-C3-C4 177°; O2-C3-C4-C5 149°; C5-C6-C7-C8 -7°; C7-C8-C9-C10 0° | 4.31 |
| 4 | C1-O2-C3-C4 -178°; O2-C3-C4-C5 36°; C5-C6-C7-C8 73°; C7-C8-C9-C10 0° | 5.88 |
| 5 | C1-O2-C3-C4 179°; O2-C3-C4-C5 152°; C5-C6-C7-C8 78°; C7-C8-C9-C10 -1° | 6.79 |

C=C[C@@H](S/C=C/[C@H]1CO1)c1ccc(C)cc1

| conformer | shape | ΔE (kJ/mol) |
| --- | --- | --- |
| 1 | C1-C2-C3-S4 112°; C2-C3-S4-C5 -62°; C3-S4-C5-C6 -150°; C5-C6-C7-C8 -72°; C2-C3-C10-C11 118° | 0.00 |
| 2 | C1-C2-C3-S4 113°; C2-C3-S4-C5 -60°; C3-S4-C5-C6 157°; C5-C6-C7-C8 -67°; C2-C3-C10-C11 121° | 0.46 |
| 3 | C1-C2-C3-S4 -4°; C2-C3-S4-C5 -180°; C3-S4-C5-C6 -137°; C5-C6-C7-C8 -71°; C2-C3-C10-C11 129° | 1.44 |
| 4 | C1-C2-C3-S4 119°; C2-C3-S4-C5 74°; C3-S4-C5-C6 -148°; C5-C6-C7-C8 -73°; C2-C3-C10-C11 176° | 4.56 |
| 5 | C1-C2-C3-S4 109°; C2-C3-S4-C5 171°; C3-S4-C5-C6 143°; C5-C6-C7-C8 37°; C2-C3-C10-C11 120° | 6.21 |

C#C[C@@]1(Br)[C@@H]2CC[C@@]21N(C(C)=O)C(C)=O

| conformer | shape | ΔE (kJ/mol) |
| --- | --- | --- |
| 1 | C7-C8-N9-C10 -95°; C8-N9-C10-C11 3°; C8-N9-C13-C14 173° | 0.00 |
| 2 | C7-C8-N9-C10 82°; C8-N9-C10-C11 4°; C8-N9-C13-C14 -169° | 12.66 |

CC(C)c1cnnc(CCCc2ccnc(C#N)c2)c1

| conformer | shape | ΔE (kJ/mol) |
| --- | --- | --- |
| 1 | C1-C2-C4-C5 -38°; N7-C8-C9-C10 60°; C8-C9-C10-C11 76°; C9-C10-C11-C12 -60°; C10-C11-C12-C13 -57° | 0.00 |
| 2 | C1-C2-C4-C5 62°; N7-C8-C9-C10 -51°; C8-C9-C10-C11 -82°; C9-C10-C11-C12 55°; C10-C11-C12-C13 64° | 1.20 |
| 3 | C1-C2-C4-C5 -61°; N7-C8-C9-C10 34°; C8-C9-C10-C11 54°; C9-C10-C11-C12 49°; C10-C11-C12-C13 74° | 4.38 |
| 4 | C1-C2-C4-C5 125°; N7-C8-C9-C10 91°; C8-C9-C10-C11 -68°; C9-C10-C11-C12 -67°; C10-C11-C12-C13 98° | 6.22 |
| 5 | C1-C2-C4-C5 -66°; N7-C8-C9-C10 -94°; C8-C9-C10-C11 66°; C9-C10-C11-C12 67°; C10-C11-C12-C13 -97° | 6.41 |